One bond to hydrogen stretched or pressed, calculated positions (Å) and forces (eV/Å, ±0.009). Atoms in the order of the SMILES, hydrogens last

molecule,bond,relaxed length (Å),length (Å),"force on H, away from its neighbour (eV/Å)",energy above the relaxed shape (eV)
CS[C@@H](N)C(=O)NC[C@@H]1CO1,C8–H20,1.088,1.306,-3.962,0.530
CC(C)[C@@H]1CC[C@@H]1CCl,C1–H10,1.089,1.199,-2.633,0.159
OC/C=N/Cc1ccc(F)cc1,C2–H14,1.094,0.964,6.158,0.354

## CS[C@@H](N)C(=O)NC[C@@H]1CO1

atom x y z Fx Fy Fz
C1 -0.247 2.439 -0.597 0.002 -0.010 -0.006
S2 0.944 1.801 -1.789 -0.005 0.001 -0.006
C3 2.016 0.869 -0.652 0.011 0.016 -0.015
N4 2.609 1.721 0.346 0.008 -0.007 0.027
C5 1.288 -0.275 0.066 0.037 -0.017 0.034
O6 1.588 -0.586 1.208 -0.004 -0.009 0.025
N7 0.360 -0.931 -0.660 -0.163 -0.135 -0.132
C8 -0.470 -1.941 -0.038 -1.346 -1.839 -2.457
C9 -1.551 -1.316 0.796 -0.134 -0.144 -0.277
C10 -2.909 -1.849 0.800 -0.033 0.027 0.024
O11 -2.588 -0.679 0.040 0.003 0.009 0.060
H12 -0.817 3.213 -1.104 -0.005 0.004 -0.001
H13 -0.925 1.658 -0.258 0.004 0.003 0.000
H14 0.297 2.869 0.239 0.000 0.001 0.006
H15 2.738 0.396 -1.328 -0.007 -0.005 0.002
H16 2.842 1.162 1.159 -0.001 0.011 -0.021
H17 3.434 2.182 -0.007 -0.012 -0.010 0.000
H18 0.036 -0.474 -1.499 -0.008 -0.007 0.018
H19 0.163 -2.571 0.586 -0.051 -0.092 -0.124
H20 -1.007 -2.671 -0.979 1.624 2.209 2.860
H21 -1.209 -0.742 1.650 0.042 -0.013 -0.006
H22 -3.134 -2.727 0.207 0.022 0.005 0.007
H23 -3.548 -1.675 1.656 0.015 0.001 -0.019

## CC(C)[C@@H]1CC[C@@H]1CCl

atom x y z Fx Fy Fz
C1 1.295 2.087 -0.296 -0.145 -0.118 -2.299
C2 0.287 1.147 0.355 -0.015 -0.023 -0.125
C3 0.361 1.244 1.874 0.037 0.026 0.020
C4 0.534 -0.278 -0.104 -0.013 -0.020 -0.011
C5 0.426 -0.640 -1.602 -0.012 0.010 -0.005
C6 -0.143 -2.014 -1.182 -0.004 0.008 0.001
C7 -0.495 -1.412 0.197 0.007 0.007 0.008
C8 -1.922 -0.918 0.260 0.023 -0.023 -0.026
Cl9 -3.059 -2.301 0.334 -0.006 0.003 0.001
H10 1.237 2.031 -1.492 0.147 0.136 2.625
H11 2.310 1.819 0.006 -0.002 -0.008 -0.108
H12 1.118 3.120 0.005 -0.006 -0.003 -0.103
H13 -0.714 1.448 0.030 0.004 0.003 0.006
H14 0.148 2.257 2.217 -0.005 -0.007 -0.005
H15 -0.346 0.569 2.357 0.006 0.007 -0.009
H16 1.362 0.978 2.219 -0.010 0.002 -0.002
H17 1.510 -0.604 0.271 0.000 0.005 0.001
H18 -0.326 -0.027 -2.102 0.009 -0.004 0.003
H19 1.337 -0.626 -2.195 0.001 -0.001 0.007
H20 0.643 -2.761 -1.098 0.002 -0.009 0.002
H21 -0.968 -2.427 -1.758 -0.002 -0.002 -0.004
H22 -0.291 -2.031 1.070 -0.006 0.003 -0.004
H23 -2.113 -0.319 1.145 -0.010 0.014 0.022
H24 -2.195 -0.346 -0.623 0.000 -0.004 0.005

## OC/C=N/Cc1ccc(F)cc1

atom x y z Fx Fy Fz
O1 0.455 -2.801 -2.559 0.184 -0.035 0.063
C2 -0.791 -2.207 -2.788 4.114 3.363 -2.362
C3 -0.881 -0.836 -2.194 0.088 0.094 -0.025
N4 0.113 -0.359 -1.572 -0.014 0.022 -0.015
C5 -0.012 0.973 -0.997 0.013 -0.016 0.015
C6 0.199 0.928 0.494 0.017 -0.006 0.021
C7 -0.780 1.394 1.365 -0.014 0.004 -0.033
C8 -0.591 1.360 2.744 0.029 -0.018 0.004
C9 0.594 0.843 3.229 0.005 0.004 0.003
F10 0.790 0.802 4.557 -0.002 -0.001 -0.005
C11 1.590 0.364 2.394 -0.036 0.014 -0.001
C12 1.383 0.411 1.022 -0.016 0.012 0.005
H13 0.957 -2.156 -2.043 0.016 -0.016 -0.028
H14 -1.496 -2.749 -2.416 -4.455 -3.516 2.392
H15 -0.982 -2.132 -3.865 0.077 0.091 -0.043
H16 -1.820 -0.288 -2.319 -0.007 0.007 0.004
H17 -0.986 1.421 -1.220 -0.017 0.005 0.000
H18 0.757 1.596 -1.456 0.001 -0.001 -0.003
H19 -1.705 1.789 0.967 0.004 0.001 0.006
H20 -1.342 1.719 3.430 -0.008 0.005 0.011
H21 2.499 -0.033 2.819 0.013 -0.006 0.005
H22 2.144 0.036 0.353 0.012 -0.007 -0.013